# Bond dissociation enthalpy by substituent (computed, gas phase, 298.15 K, ±2 kJ/mol)

{"substituent": "H", "molecule": "Cc1ccc(C(C)N)cc1", "product": "Cc1ccc(C(C)[NH])cc1 + [H]", "bond_dissociation_enthalpy_kj_per_mol": 422.1}
{"substituent": "silyl", "molecule": "Cc1ccc(C(N)C[SiH3])cc1", "product": "Cc1ccc(C([NH])C[SiH3])cc1 + [H]", "bond_dissociation_enthalpy_kj_per_mol": 422.4}
{"substituent": "methylsulfonyl", "molecule": "Cc1ccc(C(N)CS(C)(=O)=O)cc1", "product": "Cc1ccc(C([NH])CS(C)(=O)=O)cc1 + [H]", "bond_dissociation_enthalpy_kj_per_mol": 423.2}
{"substituent": "acetoxy", "molecule": "CC(=O)OCC(N)c1ccc(C)cc1", "product": "CC(=O)OCC([NH])c1ccc(C)cc1 + [H]", "bond_dissociation_enthalpy_kj_per_mol": 424.0}
{"substituent": "acetyl", "molecule": "CC(=O)CC(N)c1ccc(C)cc1", "product": "CC(=O)CC([NH])c1ccc(C)cc1 + [H]", "bond_dissociation_enthalpy_kj_per_mol": 427.4}
{"substituent": "nitro", "molecule": "Cc1ccc(C(N)C[N+](=O)[O-])cc1", "product": "Cc1ccc(C([NH])C[N+](=O)[O-])cc1 + [H]", "bond_dissociation_enthalpy_kj_per_mol": 429.1}